Proton affinities (calculated, gas phase, 298.15 K, ±2 kJ/mol):

**COC(=O)c1cc(Cl)c(F)o1**

| ion formed | atom | proton affinity (kJ/mol) |
| --- | --- | --- |
| COC(=[OH+])c1cc(Cl)c(F)o1 | O | 833.3 |
| C[OH+]C(=O)c1cc(Cl)c(F)o1 | O | 740.1 |

**CC(=O)OCC(CN)CCc1ccccc1**

| ion formed | atom | proton affinity (kJ/mol) |
| --- | --- | --- |
| CC(=O)OCC(C[NH3+])CCc1ccccc1 | N | 981.4 |

**CC(=O)P(C)C**

| ion formed | atom | proton affinity (kJ/mol) |
| --- | --- | --- |
| CC(=O)[PH+](C)C | P | 916.0 |
| CC(=[OH+])P(C)C | O | 865.8 |

**CC(=O)NCCc1cccc(NC(C)=O)c1**

| ion formed | atom | proton affinity (kJ/mol) |
| --- | --- | --- |
| CC(=O)Nc1cccc(CCNC(C)=[OH+])c1 | O | 977.4 |

**CC(=O)NCOC(=O)C(O)F**

| ion formed | atom | proton affinity (kJ/mol) |
| --- | --- | --- |
| CC(=[OH+])NCOC(=O)C(O)F | O | 872.2 |

**COC1(S(C)(=O)=O)CS1**

| ion formed | atom | proton affinity (kJ/mol) |
| --- | --- | --- |
| COC1(S(C)(=O)=[OH+])CS1 | O | 814.4 |
| COC1(S(C)(=O)=O)C[SH+]1 | S | 811.5 |
| C[OH+]C1(S(C)(=O)=O)CS1 | O | 773.2 |

**C=CCOc1cccc(F)c1**

| ion formed | atom | proton affinity (kJ/mol) |
| --- | --- | --- |
| C=CC[OH+]c1cccc(F)c1 | O | 789.6 |

**CC(=O)NCC=NCCc1ccccc1**

| ion formed | atom | proton affinity (kJ/mol) |
| --- | --- | --- |
| CC(=O)NCC=[NH+]CCc1ccccc1 | N | 974.7 |

**CC(=O)Nc1ccc(C#N)nn1**

| ion formed | atom | proton affinity (kJ/mol) |
| --- | --- | --- |
| CC(=O)Nc1ccc(C#N)[nH+]n1 | N | 875.9 |
| CC(=[OH+])Nc1ccc(C#N)nn1 | O | 868.7 |
| CC(=O)Nc1ccc(C#[NH+])nn1 | N | 801.7 |

**CNC(=O)C(N)CF**

| ion formed | atom | proton affinity (kJ/mol) |
| --- | --- | --- |
| CNC(=O)C([NH3+])CF | N | 912.1 |
| CNC(=[OH+])C(N)CF | O | 908.1 |

**CSC(NC(C)=O)c1ccccc1**

| ion formed | atom | proton affinity (kJ/mol) |
| --- | --- | --- |
| CSC(NC(C)=[OH+])c1ccccc1 | O | 905.5 |
| C[SH+]C(NC(C)=O)c1ccccc1 | S | 885.8 |